Calculated isomers of C2H7ClNP (isolated molecules, 298.15 K, from a machine-learned potential, ±0.2 kcal/mol)

isomer       enthalpy above the lowest of these (kcal/mol)
N[P@@H]CCCl  0.0
NC[P@@H]CCl  13.9